**Computed enthalpies of homolysis (isolated molecules, 298.15 K, ±0.5 kcal/mol)**

CC(C)c1nc(C(N)=O)c[nH]1

bond	radicals formed	enthalpy of homolysis (kcal/mol)
C-C	[CH3] (methyl radical) + C[CH]c1nc(C(N)=O)c[nH]1	76.5
C-H	C[C](C)c1nc(C(N)=O)c[nH]1 + [H] (hydrogen atom)	85.4
N-H	CC(C)C1=NC(C(N)=O)=C[N]1 + [H] (hydrogen atom)	94.9
C-H	[CH2]C(C)c1nc(C(N)=O)c[nH]1 + [H] (hydrogen atom)	101.5
C-N	CC(C)c1nc([C]=O)c[nH]1 + [NH2] (amino radical)	102.9
C-C	C[CH]C (isopropyl radical) + NC(=O)c1c[nH][c]n1	108.2
C-C	CC(C)c1n[c]c[nH]1 + N[C]=O	110.7
N-H	CC(C)c1nc(C([NH])=O)c[nH]1 + [H] (hydrogen atom)	115.2
C-H	CC(C)c1nc(C(N)=O)[c][nH]1 + [H] (hydrogen atom)	121.9

CC(C)c1nc(C2CC2)c[nH]1

bond	radicals formed	enthalpy of homolysis (kcal/mol)
C-C	[CH3] (methyl radical) + C[CH]c1nc(C2CC2)c[nH]1	75.7
C-H	C[C](C)c1nc(C2CC2)c[nH]1 + [H] (hydrogen atom)	84.8
N-H	CC(C)C1=NC(C2CC2)=C[N]1 + [H] (hydrogen atom)	88.8
C-H	CC(C)c1nc([C]2CC2)c[nH]1 + [H] (hydrogen atom)	100.7
C-H	[CH2]C(C)c1nc(C2CC2)c[nH]1 + [H] (hydrogen atom)	102.6
C-C	C[CH]C (isopropyl radical) + [c]1nc(C2CC2)c[nH]1	107.4
C-H	CC(C)c1nc(C2[CH]C2)c[nH]1 + [H] (hydrogen atom)	110.0
C-C	CC(C)c1n[c]c[nH]1 + [CH]1CC1	119.2
C-H	CC(C)c1nc(C2CC2)[c][nH]1 + [H] (hydrogen atom)	120.4

CC(C)c1nc(C=O)c[nH]1

bond	radicals formed	enthalpy of homolysis (kcal/mol)
C-C	[CH3] (methyl radical) + C[CH]c1nc(C=O)c[nH]1	77.5
C-H	C[C](C)c1nc(C=O)c[nH]1 + [H] (hydrogen atom)	85.6
C-H	CC(C)c1nc([C]=O)c[nH]1 + [H] (hydrogen atom)	92.0
N-H	CC(C)C1=NC(C=O)=C[N]1 + [H] (hydrogen atom)	95.4
C-H	[CH2]C(C)c1nc(C=O)c[nH]1 + [H] (hydrogen atom)	101.5
C-C	CC(C)c1n[c]c[nH]1 + [CH]=O (formyl radical)	105.4
C-C	C[CH]C (isopropyl radical) + O=Cc1c[nH][c]n1	108.3
C-H	CC(C)c1nc(C=O)[c][nH]1 + [H] (hydrogen atom)	121.4

CC(C)c1nc(CN)c[nH]1

bond	radicals formed	enthalpy of homolysis (kcal/mol)
C-N	[CH2]c1c[nH]c(C(C)C)n1 + [NH2] (amino radical)	74.7
C-C	[CH3] (methyl radical) + C[CH]c1nc(CN)c[nH]1	76.9
C-H	CC(C)c1nc([CH]N)c[nH]1 + [H] (hydrogen atom)	83.9
C-H	C[C](C)c1nc(CN)c[nH]1 + [H] (hydrogen atom)	85.2
N-H	CC(C)C1=NC(CN)=C[N]1 + [H] (hydrogen atom)	91.6
N-H	CC(C)c1nc(C[NH])c[nH]1 + [H] (hydrogen atom)	100.0
C-H	[CH2]C(C)c1nc(CN)c[nH]1 + [H] (hydrogen atom)	101.5
C-C	CC(C)c1n[c]c[nH]1 + [CH2]N	101.9
C-C	C[CH]C (isopropyl radical) + NCc1c[nH][c]n1	107.3
C-H	CC(C)c1nc(CN)[c][nH]1 + [H] (hydrogen atom)	120.2

CC(C)c1nc(N(C)C)c[nH]1

bond	radicals formed	enthalpy of homolysis (kcal/mol)
C-N	C[N]c1c[nH]c(C(C)C)n1 + [CH3] (methyl radical)	67.5
C-C	[CH3] (methyl radical) + C[CH]c1nc(N(C)C)c[nH]1	74.8
N-H	CC(C)C1=NC(N(C)C)=C[N]1 + [H] (hydrogen atom)	78.5
C-H	C[C](C)c1nc(N(C)C)c[nH]1 + [H] (hydrogen atom)	84.0
C-H	[CH2]N(C)c1c[nH]c(C(C)C)n1 + [H] (hydrogen atom)	91.6
C-N	CC(C)c1n[c]c[nH]1 + C[N]C	101.3
C-H	[CH2]C(C)c1nc(N(C)C)c[nH]1 + [H] (hydrogen atom)	101.8
C-C	C[CH]C (isopropyl radical) + CN(C)c1c[nH][c]n1	107.6
C-H	CC(C)c1nc(N(C)C)[c][nH]1 + [H] (hydrogen atom)	108.5